**Calculated enthalpies of homolysis of NC=CS (gas phase, 298.15 K, ±0.016 eV)**

bond  radicals formed                   enthalpy of homolysis (eV)
C-H   N[C]=CS + hydrogen atom, [H]      4.701
C-H   NC=[C]S + hydrogen atom, [H]      4.640
C-N   amino radical, [NH2] + [CH]=CS    4.526
C-S   [CH]=CN + sulfanyl radical, [SH]  3.905
N-H   [NH]C=CS + hydrogen atom, [H]     3.561
S-H   NC=C[S] + hydrogen atom, [H]      3.065